## Geometry and vibrations (calculated, gas phase, Å, at the energy minimum)

### N#Cc1cc(N)on1, C4H3N3O

11
N#Cc1cc(N)on1 C4H3N3O
O 1.182 0.765 -0.537
H -1.459 -0.568 0.841
C 0.211 -2.607 -0.505
C -0.551 -0.323 0.325
C 0.049 0.890 0.166
H 0.221 2.887 0.107
N -0.232 2.148 0.618
H -1.201 2.325 0.812
N 0.065 -3.750 -0.601
N 1.376 -0.576 -0.874
C 0.338 -1.191 -0.352

Frequencies (harmonic, cm-1): 135, 153, 260, 299, 382, 488, 519, 551, 556, 671, 709, 744, 758, 944, 1017, 1030, 1088, 1182, 1367, 1475, 1510, 1627, 1684, 2303, 3295, 3587, 3699
Zero-point energy: 45.8 kcal/mol
Entropy at 298.15 K (vibrations below 60 cm^-1 counted as 60): 340.3 J/(mol K)
Rotational constants (GHz): 7.708, 1.312, 1.122

### C#CCCCCCl, C6H9Cl

16
C#CCCCCCl C6H9Cl
H 1.359 -1.134 1.001
H 2.103 0.895 -0.149
C -2.043 -0.474 -1.918
H 0.577 2.595 0.719
H 0.627 0.945 -1.106
H -0.672 -2.343 0.294
H 1.313 -1.364 -0.740
C 0.357 1.547 0.895
H -1.062 -0.846 1.106
C 1.037 0.666 -0.132
H -2.606 -0.159 -2.761
Cl 0.922 1.191 2.558
C -1.417 -0.841 -0.955
C -0.620 -1.258 0.198
H -0.721 1.410 0.902
C 0.847 -0.829 0.088

Frequencies (harmonic, cm-1): 40, 81, 143, 233, 246, 347, 352, 454, 569, 645, 648, 675, 758, 822, 879, 949, 975, 1042, 1071, 1128, 1170, 1193, 1258, 1310, 1336, 1359, 1396, 1406, 1478, 1486, 1495, 1508, 2172, 3041, 3050, 3056, 3088, 3091, 3099, 3108, 3155, 3464
Zero-point energy: 84.0 kcal/mol
Entropy at 298.15 K (vibrations below 60 cm^-1 counted as 60): 374.6 J/(mol K)
Rotational constants (GHz): 4.414, 1.034, 1.006